**Conformers of C[S@@](=O)[C@@H](C=O)c1ccccc1 (computed, isolated molecules, atoms numbered as in the SMILES, hydrogens last, ±0.1 kcal/mol)**

conformer: shape | energy above the lowest (kcal/mol)
1: C1-S2-C4-C5 -177°; S2-C4-C5-O6 -92°; S2-C4-C7-C8 -63° | 0.00
2: C1-S2-C4-C5 -62°; S2-C4-C5-O6 123°; S2-C4-C7-C8 84° | 0.82
3: C1-S2-C4-C5 65°; S2-C4-C5-O6 2°; S2-C4-C7-C8 95° | 0.97